Electron affinities of radicals (computed, gas phase, 298.15 K, from a machine-learned potential, ±2 kJ/mol):

radical,anion,electron affinity (kJ/mol)
COCCSSCCC[O],COCCSSCCC[O-],248
[O]C(=O)COc1cccc(S)c1,O=C([O-])COc1cccc(S)c1,384
O=C(O)[CH]Oc1cccc(S)c1,O=C(O)[CH-]Oc1cccc(S)c1,190
O=C(O)COc1cccc([S])c1,O=C(O)COc1cccc([S-])c1,263
[O]N=Cc1nc[nH]n1,[O-]N=Cc1nc[nH]n1,168
ON=CC1=N[N]C=N1,ON=Cc1nc[n-]n1,379